**Acidities of C=CCC(C)(C)OC(C)=O (calculated, gas phase, 298.15 K, from a machine-learned potential, ±2 kJ/mol)**

ion formed	atom	deprotonation enthalpy (kJ/mol)
C=CCC(C)(C)OC([CH2-])=O	C	1546.1